## Geometry (calculated, isolated molecules, Å, at the energy minimum)

### CC(=O)N(C(=O)c1nnsn1)c1occ2cc(NN)ccc12, C12H10N6O3S

32
CC(=O)N(C(=O)c1nnsn1)c1occ2cc(NN)ccc12
C 0.797 1.774 -0.099
C 0.163 0.487 -0.197
O -0.287 1.348 1.813
H 1.287 -1.669 1.701
N 2.326 1.937 -3.469
O -3.144 0.136 0.574
N -2.664 -3.233 0.540
C 1.657 1.523 -2.320
H 2.750 3.862 -3.427
H 1.044 -2.378 3.323
C -2.592 -0.816 1.055
H 1.113 -0.320 -3.336
H 3.757 2.950 -2.513
H -0.195 -1.252 -1.474
H 1.012 -0.616 3.082
C 1.561 2.287 -1.191
S -4.800 -3.875 1.449
C -0.727 -1.671 2.433
N 3.256 2.988 -3.397
N -3.417 -4.281 0.634
C 0.755 -1.581 2.646
N -1.248 -0.774 1.469
O -1.451 -2.426 3.032
C -0.474 0.288 0.994
C 1.010 0.231 -2.410
H 0.725 3.148 1.685
H 2.026 3.259 -1.126
N -4.447 -2.315 1.666
H 2.689 1.181 -4.026
C -3.259 -2.152 1.131
C 0.490 2.248 1.149
C 0.284 -0.287 -1.389

Rotational constants (GHz): 0.618, 0.131, 0.122

### FC(F)c1c(C(F)(F)F)cnc2c1NC[C@H](Cl)CC2, C11H10ClF5N2

29
FC(F)c1c(C(F)(F)F)cnc2c1NC[C@H](Cl)CC2
F 0.890 0.333 4.273
H -0.760 2.027 -0.322
C 0.115 -0.656 3.798
N 0.712 -2.083 0.399
C -0.680 1.611 2.060
C -0.176 0.319 1.479
C 0.393 -1.077 -0.410
N -0.418 1.198 -0.771
H 0.885 -2.782 2.326
C 0.638 -1.359 -1.877
C -0.088 0.164 0.087
C 0.607 -1.934 1.719
C 0.187 -0.751 2.300
C 1.131 -0.163 -2.685
F -1.952 1.853 1.626
H -0.263 -1.773 -2.337
F 0.508 -1.781 4.390
F 0.075 2.657 1.615
H 0.389 1.715 -3.443
H 1.822 0.429 -2.082
F -1.133 -0.401 4.221
H 1.378 -2.156 -1.895
H 1.679 -0.505 -3.560
C 0.000 0.748 -3.135
H -1.719 1.732 -2.297
H -1.658 0.006 -1.990
Cl -0.822 0.074 -4.582
H -0.689 1.647 3.142
C -1.051 0.911 -2.048

Rotational constants (GHz): 0.710, 0.188, 0.162